Bond lengths and angles of COC1=C[C@@H]([SiH3])C1, computed (isolated molecules, atoms numbered as in the SMILES, hydrogens last)

bond    length (Å)
C1-O2   1.421
O2-C3   1.339
C3=C4   1.345
C4-C5   1.526
C5-Si6  1.867
C5-C7   1.576
C7-C3   1.497

angle      value (degrees)
C1-O2-C3   112.7
O2-C3-C4   136.4
O2-C3-C7   127.1
C4-C3-C7   96.4
C3-C4-C5   92.4
C4-C5-Si6  115.1
C4-C5-C7   86.3
Si6-C5-C7  114.4
C5-C7-C3   84.9